A relaxed molecule, calculated positions (Å). Atoms in no particular order

Positions:
H1 -1.283 1.026 1.443
C2 0.794 -0.489 0.638
N3 -1.440 1.459 -0.655
H4 -0.946 -1.576 -0.220
C5 0.427 0.832 0.030
H6 1.260 -0.415 1.612
H7 2.055 -2.246 0.142
C8 -0.785 1.580 0.648
H9 -2.337 1.754 -1.001
H10 -0.597 2.607 0.955
C11 1.268 -1.613 -0.238
C12 -0.083 -1.691 0.421
O13 -0.283 0.327 -2.365
H14 1.301 1.471 -0.096
H15 -0.213 -2.375 1.244
C16 -0.420 0.782 -1.258
H17 1.280 -1.432 -1.301

Bonds of each atom but hydrogen, with their lengths:
C2: C5 1.500, H6 1.082, C11 1.502, C12 1.504
N3: C8 1.463, H9 1.006, C16 1.365
C5: C2 1.500, C8 1.553, H14 1.090, C16 1.542
C8: H1 1.089, N3 1.463, C5 1.553, H10 1.088
C11: C2 1.502, H7 1.079, C12 1.505, H17 1.078
C12: C2 1.504, H4 1.081, C11 1.505, H15 1.078
O13: C16 1.205
C16: N3 1.365, C5 1.542, O13 1.205

Double bond: O13=C16

SMILES: O=C1NC[C@H]1C1CC1

Atoms in the order of the SMILES: O13, C16, N3, C8, C5, C2, C12, C11